Calculated enthalpies of isomers (isolated molecules, 298.15 K)

**C14H17NO (±0.011 eV)**

| isomer | ΔH relative to the lowest isomer listed (eV) |
| --- | --- |
| NC(=O)[C@H]1CCC=C[C@@H]1Cc1ccccc1 | 0.000 |
| NC(=O)[C@H]1CCC=C[C@H]1Cc1ccccc1 | 0.076 |

**C12H20O3S2 (±0.03 eV)**

| isomer | ΔH relative to the lowest isomer listed (eV) |
| --- | --- |
| COC(=O)[C@H]1[C@H]2CSCC[C@H]2[C@H](C)S[C@@H]1OC | 0.000 |
| CO[C@]1(C(C)=O)CC[C@H](S)C[C@H]2OCSC[C@@H]21 | 0.933 |
| C=C[C@H]1CCCO[C@H](C(=O)OC)C1(SC)SC | 1.333 |

**C4H8N2O3 (±0.008 eV)**

| isomer | ΔH relative to the lowest isomer listed (eV) |
| --- | --- |
| COC[C@H]1N[C@@H]1[N+](=O)[O-] | 0.000 |
| COC[C@H]1N[C@H]1[N+](=O)[O-] | 0.095 |

**C15H18O2 (±0.012 eV)**

| isomer | ΔH relative to the lowest isomer listed (eV) |
| --- | --- |
| CC(=O)[C@H]1C[C@@H](Cc2ccccc2)CCC1=O | 0.000 |
| CC(=O)[C@H]1C[C@H](Cc2ccccc2)CCC1=O | 0.006 |

**C11H18N4O3S (±0.013 eV)**

| isomer | ΔH relative to the lowest isomer listed (eV) |
| --- | --- |
| CO[C@H]1[C@@H](C(C)(C)C)[C@@H]1S(=O)(=O)Nc1ccnnn1 | 0.000 |
| CO[C@H]1[C@H](C(C)(C)C)[C@H]1S(=O)(=O)Nc1ccnnn1 | 0.003 |
| CO[C@H]1[C@H](C(C)(C)C)[C@@H]1S(=O)(=O)Nc1ccnnn1 | 0.164 |
| CO[C@H]1[C@@H](C(C)(C)C)[C@H]1S(=O)(=O)Nc1ccnnn1 | 0.418 |

**C7H14N2O2 (±0.009 eV)**

| isomer | ΔH relative to the lowest isomer listed (eV) |
| --- | --- |
| C[C@]1(CC/C=N\O)COCN1 | 0.000 |
| C[C@]1(CC/C=N/O)COCN1 | 0.004 |